Calculated proton affinities (isolated molecules, 298.15 K, from a machine-learned potential, ±0.5 kcal/mol)

**CCNC(=O)NC(C)C**

ion formed,atom,proton affinity (kcal/mol)
CCNC(=[OH+])NC(C)C,O,221.6

**CCNC(=O)NCC#N**

ion formed,atom,proton affinity (kcal/mol)
CCNC(=[OH+])NCC#N,O,209.7

**CCNC(=O)NCC(C)=O**

ion formed,atom,proton affinity (kcal/mol)
CCNC(=[OH+])NCC(C)=O,O,223.4

**CCNC(=O)NCCO**

ion formed,atom,proton affinity (kcal/mol)
CCNC(=[OH+])NCCO,O,228.5